**Conformers (calculated, isolated molecules, atoms numbered as in the SMILES, hydrogens last, machine-learned potential, ±0.4 kJ/mol)**

C[S@](=O)[C@H]1CC[C@H](c2ccc(Cl)cc2)C1

{"conformer": "1", "shape": "C1-S2-C4-C5 64°; C6-C7-C8-C9 -57°", "delta_e_kj_per_mol": 0.0}
{"conformer": "2", "shape": "C1-S2-C4-C5 65°; C6-C7-C8-C9 -10°", "delta_e_kj_per_mol": 4.7}
{"conformer": "3", "shape": "C1-S2-C4-C5 169°; C6-C7-C8-C9 -61°", "delta_e_kj_per_mol": 5.8}
{"conformer": "4", "shape": "C1-S2-C4-C5 173°; C6-C7-C8-C9 -62°", "delta_e_kj_per_mol": 6.1}

C[S@](=O)[C@H]1CC[C@@H](c2ccc(Cl)cc2)C1

{"conformer": "1", "shape": "C1-S2-C4-C5 70°; C6-C7-C8-C9 -122°", "delta_e_kj_per_mol": 0.0}
{"conformer": "2", "shape": "C1-S2-C4-C5 67°; C6-C7-C8-C9 -120°", "delta_e_kj_per_mol": 0.8}
{"conformer": "3", "shape": "C1-S2-C4-C5 172°; C6-C7-C8-C9 -118°", "delta_e_kj_per_mol": 1.0}
{"conformer": "4", "shape": "C1-S2-C4-C5 174°; C6-C7-C8-C9 -123°", "delta_e_kj_per_mol": 1.0}
{"conformer": "5", "shape": "C1-S2-C4-C5 174°; C6-C7-C8-C9 -6°", "delta_e_kj_per_mol": 4.7}

CP(C)n1cc2c(c1Cl)C[C@H]2Cc1cnc(NN)o1

{"conformer": "1", "shape": "C1-P2-N4-C5 -128°; C10-C11-C12-C13 -70°; C11-C12-C13-C14 113°; N15-C16-N17-N18 15°; C16-N17-N18-H34 26°", "delta_e_kj_per_mol": 0.0}
{"conformer": "2", "shape": "C1-P2-N4-C5 50°; C10-C11-C12-C13 168°; C11-C12-C13-C14 1°; N15-C16-N17-N18 16°; C16-N17-N18-H34 -88°", "delta_e_kj_per_mol": 1.0}
{"conformer": "3", "shape": "C1-P2-N4-C5 49°; C10-C11-C12-C13 169°; C11-C12-C13-C14 1°; N15-C16-N17-N18 -16°; C16-N17-N18-H34 -26°", "delta_e_kj_per_mol": 1.0}
{"conformer": "4", "shape": "C1-P2-N4-C5 -128°; C10-C11-C12-C13 55°; C11-C12-C13-C14 -100°; N15-C16-N17-N18 16°; C16-N17-N18-H34 24°", "delta_e_kj_per_mol": 1.6}
{"conformer": "5", "shape": "C1-P2-N4-C5 53°; C10-C11-C12-C13 -69°; C11-C12-C13-C14 115°; N15-C16-N17-N18 16°; C16-N17-N18-H34 27°", "delta_e_kj_per_mol": 1.7}